Relaxed molecules, calculated positions (Å). Atoms in the order of the SMILES, hydrogens last

atom,x (Å),y (Å),z (Å)
O1,-1.46,-3.62,3.22
C2,-1.40,-3.53,2.02
O3,-1.37,-4.61,1.21
C4,-1.36,-2.25,1.22
C5,-1.21,-1.04,2.09
C6,-0.66,0.12,1.69
C7,-0.12,0.40,0.38
C8,0.42,1.59,0.05
C9,0.98,1.95,-1.23
C10,1.50,3.17,-1.58
C11,1.97,3.22,-2.92
C12,1.80,2.03,-3.57
S13,1.06,0.85,-2.56
H14,-1.42,-5.38,1.79
H15,-0.57,-2.35,0.48
H16,-2.30,-2.22,0.66
H17,-1.58,-1.13,3.10
H18,-0.60,0.93,2.41
H19,-0.16,-0.38,-0.37
H20,0.45,2.37,0.80
H21,1.55,4.00,-0.89
H22,2.42,4.09,-3.38
H23,2.06,1.78,-4.59

Bonds of each atom but hydrogen, with their lengths:
O1: C2 1.20
C2: O1 1.20, O3 1.35, C4 1.51
O3: C2 1.35, H14 0.97
C4: C2 1.51, C5 1.50, H15 1.09, H16 1.09
C5: C4 1.50, C6 1.34, H17 1.08
C6: C5 1.34, C7 1.44, H18 1.09
C7: C6 1.44, C8 1.35, H19 1.08
C8: C7 1.35, C9 1.44, H20 1.08
C9: C8 1.44, C10 1.37, S13 1.73
C10: C9 1.37, C11 1.42, H21 1.08
C11: C10 1.42, C12 1.37, H22 1.08
C12: C11 1.37, S13 1.72, H23 1.08
S13: C9 1.73, C12 1.72

Double bonds: O1=C2, C5=C6, C7=C8
Aromatic bonds: C9:C10, C9:S13, C10:C11, C11:C12, C12:S13

SMILES: O=C(O)C/C=C\C=C\c1cccs1

---

atom,x (Å),y (Å),z (Å)
C1,0.14,-1.99,0.13
N2,0.52,-0.62,-0.18
C3,1.90,-0.38,0.21
C4,-0.34,0.32,0.49
C5,-1.86,0.21,0.19
O6,-2.70,-0.64,0.27
N7,-1.90,1.52,-0.22
C8,-0.46,1.76,-0.13
S9,0.39,2.09,-1.68
H10,0.79,-2.67,-0.42
H11,-0.89,-2.17,-0.15
H12,0.25,-2.22,1.20
H13,2.05,-0.56,1.28
H14,2.55,-1.06,-0.35
H15,2.18,0.64,-0.03
H16,-0.16,0.36,1.58
H17,-2.62,2.04,-0.68
H18,-0.20,2.57,0.55
H19,0.38,0.80,-2.07

Bonds of each atom but hydrogen, with their lengths:
C1: N2 1.46, H10 1.09, H11 1.08, H12 1.10
N2: C1 1.46, C3 1.45, C4 1.44
C3: N2 1.45, H13 1.10, H14 1.09, H15 1.08
C4: N2 1.44, C5 1.55, C8 1.57, H16 1.11
C5: C4 1.55, O6 1.20, N7 1.37
O6: C5 1.20
N7: C5 1.37, C8 1.46, H17 1.00
C8: C4 1.57, N7 1.46, S9 1.80, H18 1.09
S9: C8 1.80, H19 1.35

Double bond: C5=O6

SMILES: CN(C)[C@@H]1C(=O)N[C@@H]1S